Isomers, calculated (gas phase, 298.15 K)

C17H23N3OS (±0.014 eV):

isomer,enthalpy above the lowest of these (eV)
Cc1csc(C#C[C@@H]2CC[C@@H]3C[C@@H](NN)N[C@H](C=O)[C@H]3C2)c1,0.000
Cc1csc(C#C[C@@H]2CC[C@H]3C[C@@H](NN)N[C@@H](C=O)[C@H]3C2)c1,0.044
Cc1csc(C#C[C@@H]2CC[C@@H]3C[C@H](NN)N[C@H](C=O)[C@@H]3C2)c1,0.290
Cc1csc(C#C[C@@H]2CC[C@@H]3C[C@H](NN)N[C@@H](C=O)[C@@H]3C2)c1,0.323

C7H12BN3O2 (±0.02 eV):

isomer,enthalpy above the lowest of these (eV)
CCc1cc(NCB(O)O)cnn1,0.000
Cc1c(B(O)O)nnnc1C(C)C,0.285

C11H11N5O5S (±0.04 eV):

isomer,enthalpy above the lowest of these (eV)
CS(=O)(=O)c1ccc(OCc2nnc([N+](=O)[O-])nc2N)cc1,0.000
C#CN(c1nc(N(C)C)no1)S(=O)(=O)c1ccoc1C(N)=O,0.004
NNc1cc(C(=O)[C@@H](c2csc(O)c2)[N+](=O)[O-])ncc1NO,1.394

C10H14OSi (±0.02 eV):

isomer,enthalpy above the lowest of these (eV)
C[Si](C)(C)c1ccc(C=O)cc1,0.000
CC(=O)CC[SiH2]c1ccccc1,0.830
Cc1ccc(CC(=O)C[SiH3])cc1,0.983
OCC/C=C/c1cccc([SiH3])c1,1.800
[SiH3]/C=C/OCCc1ccccc1,1.996
Cc1ccc([SiH2]C[C@@H]2CO2)cc1,2.012
COc1ccc(/C(C)=C/[SiH3])cc1,2.030
COc1ccc(/C=C/C[SiH3])cc1,2.045

C12H14N2O3 (±0.012 eV):

isomer,enthalpy above the lowest of these (eV)
CC(=O)NCOC(=O)/C=C/c1ccc(N)cc1,0.000
CC(=O)NCOC(=O)/C=C\c1ccc(N)cc1,0.221

C5H6O5 (±0.009 eV):

isomer,enthalpy above the lowest of these (eV)
O=C(O)C/C=C\C(=O)OO,0.000
O=C(O)C/C=C/C(=O)OO,0.002

C8H12Si (±0.008 eV):

isomer,enthalpy above the lowest of these (eV)
C=C[C@H]1C=C[C@@H]([SiH3])C=C1,0.000
C=C[C@H]1C=C[C@H]([SiH3])C=C1,0.020

C11H13NO3S (±0.03 eV):

isomer,enthalpy above the lowest of these (eV)
CSc1cccc(C(=O)OCNC(C)=O)c1,0.000
CSCOC(=O)c1cccc(NC(C)=O)c1,0.178
COC(=O)CNC(=O)c1cccc(SC)c1,0.275
CS(=O)(=O)C/C=C\c1cccc(C(N)=O)c1,0.830